## Calculated reaction enthalpies from bond strengths (gas phase, 298.15 K, bond dissociation enthalpies in kJ/mol, from a machine-learned potential, ±2 kJ/mol)

O=C(O)C(=O)CF + hydrogen sulfide, S → FCS + O=CC(=O)O
Broken: C-C in O=C(O)C(=O)CF 353.7, S-H in hydrogen sulfide, S 380.5
Formed: C-S in FCS 317.3, C-H in O=CC(=O)O 381.8
ΔH = 734.2 - 699.1 = 35.1 kJ/mol

CSC=NN + hydrogen fluoride, F → NF + CSC=N
Broken: N-N in CSC=NN 258.4, F-H in hydrogen fluoride, F 570.3
Formed: N-F in NF 291.8, N-H in CSC=N 372.8
ΔH = 828.7 - 664.6 = 164.1 kJ/mol

N#CCC=[O+][O-] + water, O → N#CC(O)C=[O+][O-] + hydrogen, [H][H]
Broken: C-H in N#CCC=[O+][O-] 272.3, O-H in water, O 496.4
Formed: C-O in N#CC(O)C=[O+][O-] 231.5, H-H in hydrogen, [H][H] 435.4
ΔH = 768.7 - 666.9 = 101.8 kJ/mol

CSc1cccc(CCNC(C)=O)c1 + hydrogen, [H][H] → CSc1cccc(CCN)c1 + acetaldehyde, CC=O
Broken: N-C in CSc1cccc(CCNC(C)=O)c1 408.8, H-H in hydrogen, [H][H] 435.4
Formed: N-H in CSc1cccc(CCN)c1 419.6, C-H in acetaldehyde, CC=O 372.9
ΔH = 844.2 - 792.5 = 51.7 kJ/mol

NCc1cnc[nH]1 + chloromethane, CCl → methane, C + NCc1[nH]cnc1Cl
Broken: H-C in NCc1cnc[nH]1 490.9, C-Cl in chloromethane, CCl 349.7
Formed: H-C in methane, C 438.0, C-Cl in NCc1[nH]cnc1Cl 422.0
ΔH = 840.6 - 860.0 = -19.4 kJ/mol

CCc1ccc2c([N+](=O)[O-])c[nH]c2c1 + chlorine, ClCl → O=[N+]([O-])c1c[nH]c2cc(Cl)ccc12 + chloroethane, CCCl
Broken: C-C in CCc1ccc2c([N+](=O)[O-])c[nH]c2c1 430.1, Cl-Cl in chlorine, ClCl 242.0
Formed: C-Cl in O=[N+]([O-])c1c[nH]c2cc(Cl)ccc12 405.1, C-Cl in chloroethane, CCCl 354.2
ΔH = 672.1 - 759.3 = -87.2 kJ/mol